Heats of reaction, calculated (gas phase, 298.15 K, ±0.03 eV)

reaction,reaction enthalpy (eV),Gibbs energy of reaction (eV),log10 K
ethane (CC) + O=CNc1coc(C(=O)O)n1 -> CC(=O)Nc1coc(C(=O)O)n1 + methane (C),-0.412,-0.404,6.8
CNC(=O)c1nc(NC(C)=O)co1 + water (O) -> CC(=O)Nc1coc(C(=O)O)n1 + methylamine (CN),0.482,0.470,-7.9
CC(=O)Nc1nc(C(=O)O)oc1[N+](=O)[O-] + water (O) -> CC(=O)Nc1coc(C(=O)O)n1 + nitric acid (O[N+](=O)[O-]),0.779,0.719,-12.2
CC(=O)Nc1nc(C(=O)O)oc1Cl + hydrogen chloride (Cl) -> CC(=O)Nc1coc(C(=O)O)n1 + chlorine (ClCl),0.833,0.807,-13.6
OCC1CCCSC(Cl)C1 + hydrogen chloride (Cl) -> OCC1CCCSCC1 + chlorine (ClCl),1.223,1.201,-20.3
C=C1CCCSCC1 + water (O) -> OCC1CCCSCC1,-0.251,0.234,-4.0
OC(Cl)C1CCCSCC1 + hydrogen chloride (Cl) -> OCC1CCCSCC1 + chlorine (ClCl),1.505,1.470,-24.9
CC1CCCSCC1 + methanol (CO) -> OCC1CCCSCC1 + methane (C),-0.261,-0.176,3.0